# Calculated reaction enthalpies from bond strengths (isolated molecules, 298.15 K, bond dissociation enthalpies in kcal/mol, ±0.5 kcal/mol)

ON1CCOC(C(F)(F)F)C1 + chloromethane (CCl) -> methanol (CO) + FC(F)(F)C1CN(Cl)CCO1
Broken: O-N in ON1CCOC(C(F)(F)F)C1 62.4, C-Cl in chloromethane (CCl) 83.6
Formed: O-C in methanol (CO) 91.8, N-Cl in FC(F)(F)C1CN(Cl)CCO1 57.0
ΔH = 146.0 - 148.8 = -2.8 kcal/mol

CCC(C)CCN + chloromethane (CCl) -> ethylamine (CCN) + CCC(C)CCl
Broken: C-C in CCC(C)CCN 81.3, C-Cl in chloromethane (CCl) 83.6
Formed: C-C in ethylamine (CCN) 82.5, C-Cl in CCC(C)CCl 85.7
ΔH = 164.9 - 168.2 = -3.3 kcal/mol